## Computed conformers (gas phase, atoms numbered as in the SMILES, hydrogens last, ±0.4 kJ/mol)

### C=C[C@](N)(Br)c1c(C)ncnc1N

conformer: shape | energy above the lowest (kJ/mol)
1: C1-C2-C3-N4 -11°; C2-C3-N4-H17 -47°; C2-C3-C6-C7 -14°; N11-C12-N13-H23 12° | 0.00
2: C1-C2-C3-N4 103°; C2-C3-N4-H17 -52°; C2-C3-C6-C7 14°; N11-C12-N13-H23 11° | 10.10
3: C1-C2-C3-N4 -13°; C2-C3-N4-H17 -174°; C2-C3-C6-C7 -124°; N11-C12-N13-H23 -12° | 12.82
4: C1-C2-C3-N4 -123°; C2-C3-N4-H17 -44°; C2-C3-C6-C7 -116°; N11-C12-N13-H23 -15° | 13.02
5: C1-C2-C3-N4 -19°; C2-C3-N4-H17 -171°; C2-C3-C6-C7 54°; N11-C12-N13-H23 -154°; hydrogen bond N13-H···N4 2.06 Å | 15.67

### C[Si](C)(C)c1cnc2c(n1)CCCC2

1: C1-Si2-C5-C6 3° | 0.00
2: C1-Si2-C5-C6 1° | 13.12

### CC(=O)[C@H](N)C(=O)OCCl

1: C1-C2-C4-N5 176°; C2-C4-N5-H15 -95°; C2-C4-C6-O7 95°; C4-C6-O8-C9 175°; C6-O8-C9-Cl10 -84° | 0.00
2: C1-C2-C4-N5 -71°; C2-C4-N5-H15 167°; C2-C4-C6-O7 106°; C4-C6-O8-C9 178°; C6-O8-C9-Cl10 85° | 3.34
3: C1-C2-C4-N5 169°; C2-C4-N5-H15 -67°; C2-C4-C6-O7 -95°; C4-C6-O8-C9 -175°; C6-O8-C9-Cl10 83° | 3.87
4: C1-C2-C4-N5 -158°; C2-C4-N5-H15 -154°; C2-C4-C6-O7 -80°; C4-C6-O8-C9 -175°; C6-O8-C9-Cl10 82° | 5.73
5: C1-C2-C4-N5 64°; C2-C4-N5-H15 -147°; C2-C4-C6-O7 131°; C4-C6-O8-C9 177°; C6-O8-C9-Cl10 -84° | 5.80

### C=C[C@H](CCO)OC(=O)CCC(C)=O

1: C1-C2-C3-C4 -125°; C2-C3-C4-C5 178°; C3-C4-C5-O6 -60°; C4-C5-O6-H23 -66°; C2-C3-O7-C8 -83° | 0.00
2: C1-C2-C3-C4 -123°; C2-C3-C4-C5 68°; C3-C4-C5-O6 60°; C4-C5-O6-H23 62°; C2-C3-O7-C8 -89° | 0.51
3: C1-C2-C3-C4 -8°; C2-C3-C4-C5 180°; C3-C4-C5-O6 -61°; C4-C5-O6-H23 79°; C2-C3-O7-C8 -133°; hydrogen bond O6-H···O9 2.00 Å | 0.95
4: C1-C2-C3-C4 -19°; C2-C3-C4-C5 -67°; C3-C4-C5-O6 -77°; C4-C5-O6-H23 55°; C2-C3-O7-C8 -83° | 1.92
5: C1-C2-C3-C4 115°; C2-C3-C4-C5 64°; C3-C4-C5-O6 54°; C4-C5-O6-H23 56°; C2-C3-O7-C8 -154° | 6.05

### CC(C)[C@H]1CCCCN(C=O)C1

1: C1-C2-C4-C5 -50°; C8-N9-C10-O11 -3° | 0.00
2: C1-C2-C4-C5 176°; C8-N9-C10-O11 -3° | 1.10
3: C1-C2-C4-C5 166°; C8-N9-C10-O11 -175° | 7.63
4: C1-C2-C4-C5 -59°; C8-N9-C10-O11 -1° | 8.73

### Clc1ccccc1C#C[C@]1(CC[C@]23CCN[C@H]2CC3)CCOC1

1: C9-C10-C11-C12 -59°; C10-C11-C12-C13 179°; C11-C12-C13-C14 -62° | 0.00
2: C9-C10-C11-C12 61°; C10-C11-C12-C13 -166°; C11-C12-C13-C14 177° | 1.71
3: C9-C10-C11-C12 62°; C10-C11-C12-C13 -175°; C11-C12-C13-C14 -63° | 3.14
4: C9-C10-C11-C12 -60°; C10-C11-C12-C13 169°; C11-C12-C13-C14 60° | 5.34
5: C9-C10-C11-C12 -59°; C10-C11-C12-C13 -179°; C11-C12-C13-C14 176° | 5.40